## Computed electron affinities of radicals (isolated molecules, 298.15 K, ±0.5 kcal/mol)

radical: anion; electron affinity (kcal/mol)
- N#C[CH]OC(=O)CS: N#C[CH-]OC(=O)CS; 45.3
- N#CCOC(=O)[CH]S: N#CCOC(=O)[CH-]S; 50.8
- N#CCOC(=O)C[S]: N#CCOC(=O)C[S-]; 65.7
- [CH2]C(=O)NCC#CCBr: [CH2-]C(=O)NCC#CCBr; 40.5
- CC(=O)[N]CC#CCBr: CC(=O)[N-]CC#CCBr; 70.3
- [CH2]C(=O)Oc1ccc2ccc(Cl)cc2n1: [CH2-]C(=O)Oc1ccc2ccc(Cl)cc2n1; 58.7
- [CH2]C(=O)Nc1ccc(CO)s1: [CH2-]C(=O)Nc1ccc(CO)s1; 50.5
- CC(=O)[N]c1ccc(CO)s1: CC(=O)[N-]c1ccc(CO)s1; 62.2
- CC(=O)Nc1ccc(C[O])s1: CC(=O)Nc1ccc(C[O-])s1; 52.6
- N#C[CH]C(=O)c1cccc([N+](=O)[O-])c1: N#C[CH-]C(=O)c1cccc([N+](=O)[O-])c1; 79.2
- CSc1coc(C([NH])=O)n1: CSc1coc(C([NH-])=O)n1; 77.6
- CC1CC[N]CCS1: CC1CC[N-]CCS1; 23.2
- CCC[C](C#N)c1ccc(F)cc1: CCC[C-](C#N)c1ccc(F)cc1; 44.2
- O=C([CH]c1ccccc1)C=Cc1ccc(F)cc1: O=C(C=Cc1ccc(F)cc1)[CH-]c1ccccc1; 55.7